Conformers, calculated (isolated molecules, atoms numbered as in the SMILES, hydrogens last, from a machine-learned potential, ±0.4 kJ/mol)

CS[C@H]1CC[C@H](O)[C@@H]1[C@H](F)Oc1c[nH]c(S(C)(=O)=O)c1

conformer: shape | ΔE (kJ/mol)
1: C1-S2-C3-C4 70°; C5-C6-O7-H30 -158°; C6-C8-C9-F10 61°; C8-C9-O11-C12 -168°; C9-O11-C12-C13 -31° | 0.00
2: C1-S2-C3-C4 178°; C5-C6-O7-H30 170°; C6-C8-C9-F10 175°; C8-C9-O11-C12 -169°; C9-O11-C12-C13 -28° | 0.31
3: C1-S2-C3-C4 150°; C5-C6-O7-H30 -162°; C6-C8-C9-F10 59°; C8-C9-O11-C12 -164°; C9-O11-C12-C13 155° | 3.70
4: C1-S2-C3-C4 73°; C5-C6-O7-H30 68°; C6-C8-C9-F10 -175°; C8-C9-O11-C12 -166°; C9-O11-C12-C13 -23° | 4.37
5: C1-S2-C3-C4 72°; C5-C6-O7-H30 66°; C6-C8-C9-F10 -177°; C8-C9-O11-C12 -167°; C9-O11-C12-C13 -30° | 5.40

CS[C@H]1CC[C@H](O)[C@@H]1[C@@H](F)Oc1c[nH]c(S(C)(=O)=O)c1

1: C1-S2-C3-C4 71°; C5-C6-O7-H30 68°; C6-C8-C9-F10 59°; C8-C9-O11-C12 169°; C9-O11-C12-C13 22° | 0.00
2: C1-S2-C3-C4 169°; C5-C6-O7-H30 -46°; C6-C8-C9-F10 -179°; C8-C9-O11-C12 168°; C9-O11-C12-C13 -165° | 0.09
3: C1-S2-C3-C4 148°; C5-C6-O7-H30 -169°; C6-C8-C9-F10 -69°; C8-C9-O11-C12 167°; C9-O11-C12-C13 22° | 0.46
4: C1-S2-C3-C4 71°; C5-C6-O7-H30 -157°; C6-C8-C9-F10 -44°; C8-C9-O11-C12 -52°; C9-O11-C12-C13 -69° | 5.00

CS[C@H]1CC[C@H](OCOc2cnno2)[C@H]2CCC[C@@](C)(CO)[C@]12N

1: C1-S2-C3-C4 68°; C5-C6-O7-C8 104°; C6-O7-C8-O9 -70°; O7-C8-O9-C10 -69°; C8-O9-C10-C11 167°; S2 on C3 equatorial; O7 on C6 equatorial; C16 on C15 equatorial; C19 on C23 equatorial; N24 on C23 axial; C6 on C15 equatorial; C20 on C19 axial; C21 on C19 equatorial; N24 on C23 axial; C3 on C23 equatorial | 0.00
2: C1-S2-C3-C4 77°; C5-C6-O7-C8 103°; C6-O7-C8-O9 -70°; O7-C8-O9-C10 -66°; C8-O9-C10-C11 8° | 12.70
3: C1-S2-C3-C4 54°; C5-C6-O7-C8 110°; C6-O7-C8-O9 -69°; O7-C8-O9-C10 176°; C8-O9-C10-C11 3°; hydrogen bond O22-H···N24 2.00 Å | 16.82
4: C1-S2-C3-C4 55°; C5-C6-O7-C8 86°; C6-O7-C8-O9 75°; O7-C8-O9-C10 -177°; C8-O9-C10-C11 -2°; hydrogen bond O22-H···N24 1.99 Å | 17.40
5: C1-S2-C3-C4 -46°; C5-C6-O7-C8 83°; C6-O7-C8-O9 -165°; O7-C8-O9-C10 -71°; C8-O9-C10-C11 6°; hydrogen bond N24-H···O22 2.08 Å | 22.81

CS[C@H]1CC[C@@H](Oc2cccc(OC(=O)c3ncno3)c2)CO1

1: C1-S2-C3-C4 174°; C5-C6-O7-C8 -76°; C6-O7-C8-C9 176°; C11-C12-O13-C14 126°; C12-O13-C14-O15 1°; S2 on C3 equatorial; O7 on C6 axial | 0.00
2: C1-S2-C3-C4 175°; C5-C6-O7-C8 -167°; C6-O7-C8-C9 -174°; C11-C12-O13-C14 -94°; C12-O13-C14-O15 1°; S2 on C3 equatorial; O7 on C6 axial | 0.16
3: C1-S2-C3-C4 174°; C5-C6-O7-C8 -169°; C6-O7-C8-C9 3°; C11-C12-O13-C14 119°; C12-O13-C14-O15 -1° | 5.99
4: C1-S2-C3-C4 71°; C5-C6-O7-C8 -70°; C6-O7-C8-C9 169°; C11-C12-O13-C14 -129°; C12-O13-C14-O15 0°; S2 on C3 equatorial; O7 on C6 axial | 8.70
5: C1-S2-C3-C4 -179°; C5-C6-O7-C8 -168°; C6-O7-C8-C9 3°; C11-C12-O13-C14 -62°; C12-O13-C14-O15 0° | 17.87

CS[C@H]1CC[C@H](S(=O)(=O)N[C@H]2C[C@@H]2S(N)(=O)=O)N1

1: C1-S2-C3-C4 -58°; C5-C6-S7-O8 57°; C6-S7-N10-C11 99°; S7-N10-C11-C12 -168°; C12-C13-S14-N15 -145° | 0.00
2: C1-S2-C3-C4 -60°; C5-C6-S7-O8 -42°; C6-S7-N10-C11 96°; S7-N10-C11-C12 -156°; C12-C13-S14-N15 -149° | 1.10
3: C1-S2-C3-C4 -58°; C5-C6-S7-O8 67°; C6-S7-N10-C11 60°; S7-N10-C11-C12 176°; C12-C13-S14-N15 -56°; hydrogen bond N18-H···O16 2.15 Å | 3.69
4: C1-S2-C3-C4 -172°; C5-C6-S7-O8 66°; C6-S7-N10-C11 117°; S7-N10-C11-C12 -163°; C12-C13-S14-N15 -151° | 8.91
5: C1-S2-C3-C4 -57°; C5-C6-S7-O8 -174°; C6-S7-N10-C11 141°; S7-N10-C11-C12 -154°; C12-C13-S14-N15 -151°; hydrogen bond N15-H···O9 2.27 Å | 9.25

CS[C@H]1CC[C@H](S(=O)(=O)N[C@@H]2C[C@H]2S(N)(=O)=O)N1

1: C1-S2-C3-C4 -60°; C5-C6-S7-O8 -172°; C6-S7-N10-C11 100°; S7-N10-C11-C12 150°; C12-C13-S14-N15 154°; hydrogen bond N15-H···O8 2.21 Å | 0.00
2: C1-S2-C3-C4 -175°; C5-C6-S7-O8 58°; C6-S7-N10-C11 53°; S7-N10-C11-C12 140°; C12-C13-S14-N15 48°; hydrogen bond N18-H···O17 2.20 Å | 1.93
3: C1-S2-C3-C4 171°; C5-C6-S7-O8 51°; C6-S7-N10-C11 58°; S7-N10-C11-C12 144°; C12-C13-S14-N15 154°; hydrogen bond N15-H···N18 2.12 Å | 3.17
4: C1-S2-C3-C4 -60°; C5-C6-S7-O8 -172°; C6-S7-N10-C11 102°; S7-N10-C11-C12 156°; C12-C13-S14-N15 160° | 6.11
5: C1-S2-C3-C4 -63°; C5-C6-S7-O8 -70°; C6-S7-N10-C11 -57°; S7-N10-C11-C12 157°; C12-C13-S14-N15 -85° | 8.61